Bond dissociation enthalpy by substituent, computed (isolated molecules, 298.15 K, ±0.6 kcal/mol)

{"substituent": "aminomethyl", "molecule": "NCCCc1cccc(C2CC2)c1", "product": "NCC[CH]c1cccc(C2CC2)c1 + [H]", "bond_dissociation_enthalpy_kcal_per_mol": 87.6}
{"substituent": "H", "molecule": "CCc1cccc(C2CC2)c1", "product": "C[CH]c1cccc(C2CC2)c1 + [H]", "bond_dissociation_enthalpy_kcal_per_mol": 88.3}
{"substituent": "ethyl", "molecule": "CCCCc1cccc(C2CC2)c1", "product": "CCC[CH]c1cccc(C2CC2)c1 + [H]", "bond_dissociation_enthalpy_kcal_per_mol": 88.8}
{"substituent": "mercapto", "molecule": "SCCc1cccc(C2CC2)c1", "product": "SC[CH]c1cccc(C2CC2)c1 + [H]", "bond_dissociation_enthalpy_kcal_per_mol": 88.9}
{"substituent": "ethynyl", "molecule": "C#CCCc1cccc(C2CC2)c1", "product": "C#CC[CH]c1cccc(C2CC2)c1 + [H]", "bond_dissociation_enthalpy_kcal_per_mol": 89.9}